Bond lengths and angles (calculated, isolated molecules, atoms numbered as in the SMILES, hydrogens last)

CO[C@@H]1CC[C@@H]2CCCN[C@@H]21

bond,length (Å)
C1-O2,1.409
O2-C3,1.421
C3-C4,1.524
C4-C5,1.532
C5-C6,1.541
C6-C7,1.520
C7-C8,1.529
C8-C9,1.547
C9-N10,1.459
N10-C11,1.451
C11-C3,1.526
C11-C6,1.561

angle,value (degrees)
C1-O2-C3,112.9
O2-C3-C4,111.4
O2-C3-C11,107.5
C4-C3-C11,102.6
C3-C4-C5,103.0
C4-C5-C6,105.2
C5-C6-C7,113.9
C5-C6-C11,105.4
C7-C6-C11,109.6
C6-C7-C8,110.8
C7-C8-C9,111.1
C8-C9-N10,114.1
C9-N10-C11,110.4
N10-C11-C3,112.5

COC(=O)[C@@H]1COC(=O)[C@@H]1Cl

bond,length (Å)
C1-O2,1.436
O2-C3,1.335
C3=O4,1.203
C3-C5,1.505
C5-C6,1.524
C6-O7,1.439
O7-C8,1.352
C8=O9,1.192
C8-C10,1.527
C10-Cl11,1.786
C10-C5,1.519

angle,value (degrees)
C1-O2-C3,114.4
O2-C3-O4,124.7
O2-C3-C5,110.8
O4-C3-C5,124.4
C3-C5-C6,113.7
C3-C5-C10,115.9
C6-C5-C10,101.7
C5-C6-O7,104.5
C6-O7-C8,110.9
O7-C8-O9,123.7
O7-C8-C10,108.8
O9-C8-C10,127.5
C8-C10-Cl11,107.3
C8-C10-C5,102.0

C#CC(=C)N1CCC[C@@H]2CCN(C(C)(C)CCO)[C@@H]2C1

bond,length (Å)
C1#C2,1.207
C2-C3,1.440
C3=C4,1.350
C3-N5,1.391
N5-C6,1.446
C6-C7,1.528
C7-C8,1.525
C8-C9,1.526
C9-C10,1.524
C10-C11,1.511
C11-N12,1.475
N12-C13,1.493
C13-C14,1.534
C13-C15,1.530
C13-C16,1.535
C16-C17,1.522
C17-O18,1.416
N12-C19,1.494
C19-C20,1.541
C20-N5,1.457
C19-C9,1.542

angle,value (degrees)
C1-C2-C3,178.1
C2-C3-C4,118.6
C2-C3-N5,115.4
C4-C3-N5,125.8
C3-N5-C6,118.0
C3-N5-C20,118.4
C6-N5-C20,117.6
N5-C6-C7,116.3
C6-C7-C8,111.4
C7-C8-C9,116.3
C8-C9-C10,112.5
C8-C9-C19,119.1
C10-C9-C19,102.1
C9-C10-C11,102.0